Computed conformers (gas phase, atoms numbered as in the SMILES, hydrogens last, ±0.004 eV)

C[C@@H]1CCCC[C@@H]1OC[C@@H]1C[C@@]1(CCO)[C@H](N)Nc1nsnc1O

| conformer | shape | ΔE (eV) |
| --- | --- | --- |
| 1 | C6-C7-O8-C9 171°; C7-O8-C9-C10 -169°; O8-C9-C10-C11 155°; C11-C12-C13-C14 -150°; C12-C13-C14-O15 169°; C1 on C2 axial; O8 on C7 equatorial; hydrogen bond O24-H···N17 1.73 Å | 0.000 |
| 2 | C6-C7-O8-C9 168°; C7-O8-C9-C10 -174°; O8-C9-C10-C11 -89°; C11-C12-C13-C14 90°; C12-C13-C14-O15 -48°; C1 on C2 axial; O8 on C7 equatorial; hydrogen bond O15-H···N17 2.10 Å | 0.030 |
| 3 | C6-C7-O8-C9 164°; C7-O8-C9-C10 177°; O8-C9-C10-C11 143°; C11-C12-C13-C14 95°; C12-C13-C14-O15 -54°; C1 on C2 axial; O8 on C7 equatorial; hydrogen bond N18-H···O15 2.02 Å | 0.053 |
| 4 | C6-C7-O8-C9 84°; C7-O8-C9-C10 -173°; O8-C9-C10-C11 -80°; C11-C12-C13-C14 98°; C12-C13-C14-O15 -51°; C1 on C2 equatorial; O8 on C7 axial; hydrogen bond N17-H···N20 2.29 Å | 0.140 |
| 5 | C6-C7-O8-C9 161°; C7-O8-C9-C10 96°; O8-C9-C10-C11 137°; C11-C12-C13-C14 92°; C12-C13-C14-O15 -61°; C1 on C2 axial; O8 on C7 equatorial; hydrogen bond O24-H···O15 1.75 Å | 0.277 |

CP(C)C(O)(O)CC(F)(F)F

| conformer | shape | ΔE (eV) |
| --- | --- | --- |
| 1 | C1-P2-C4-O5 72°; P2-C4-O5-H18 54°; P2-C4-O6-H19 -179°; P2-C4-C7-C8 174°; C4-C7-C8-F9 47° | 0.000 |
| 2 | C1-P2-C4-O5 45°; P2-C4-O5-H18 65°; P2-C4-O6-H19 174°; P2-C4-C7-C8 175°; C4-C7-C8-F9 46° | 0.008 |
| 3 | C1-P2-C4-O5 -66°; P2-C4-O5-H18 65°; P2-C4-O6-H19 178°; P2-C4-C7-C8 170°; C4-C7-C8-F9 -75° | 0.024 |
| 4 | C1-P2-C4-O5 -163°; P2-C4-O5-H18 40°; P2-C4-O6-H19 -169°; P2-C4-C7-C8 -77°; C4-C7-C8-F9 -179° | 0.101 |
| 5 | C1-P2-C4-O5 36°; P2-C4-O5-H18 52°; P2-C4-O6-H19 -179°; P2-C4-C7-C8 59°; C4-C7-C8-F9 -71° | 0.113 |

CSCOC(=O)CC1CC1

| conformer | shape | ΔE (eV) |
| --- | --- | --- |
| 1 | C1-S2-C3-O4 -75°; S2-C3-O4-C5 99°; C3-O4-C5-O6 4°; O4-C5-C7-C8 72°; C5-C7-C8-C9 145° | 0.000 |
| 2 | C1-S2-C3-O4 69°; S2-C3-O4-C5 -179°; C3-O4-C5-O6 -2°; O4-C5-C7-C8 -95°; C5-C7-C8-C9 81° | 0.049 |
| 3 | C1-S2-C3-O4 -71°; S2-C3-O4-C5 -179°; C3-O4-C5-O6 0°; O4-C5-C7-C8 -171°; C5-C7-C8-C9 157° | 0.050 |
| 4 | C1-S2-C3-O4 69°; S2-C3-O4-C5 176°; C3-O4-C5-O6 0°; O4-C5-C7-C8 -172°; C5-C7-C8-C9 86° | 0.051 |
| 5 | C1-S2-C3-O4 70°; S2-C3-O4-C5 176°; C3-O4-C5-O6 1°; O4-C5-C7-C8 99°; C5-C7-C8-C9 -151° | 0.054 |

COc1ccc(/C=C/[C@@H]2C[C@H]2CC(C)=O)cc1

| conformer | shape | ΔE (eV) |
| --- | --- | --- |
| 1 | C1-O2-C3-C4 0°; C5-C6-C7-C8 171°; C7-C8-C9-C10 -147°; C10-C11-C12-C13 -88°; C11-C12-C13-C14 168° | 0.000 |
| 2 | C1-O2-C3-C4 1°; C5-C6-C7-C8 -12°; C7-C8-C9-C10 -151°; C10-C11-C12-C13 140°; C11-C12-C13-C14 42° | 0.003 |
| 3 | C1-O2-C3-C4 -2°; C5-C6-C7-C8 13°; C7-C8-C9-C10 -145°; C10-C11-C12-C13 -90°; C11-C12-C13-C14 82° | 0.021 |
| 4 | C1-O2-C3-C4 -180°; C5-C6-C7-C8 -164°; C7-C8-C9-C10 102°; C10-C11-C12-C13 159°; C11-C12-C13-C14 -170° | 0.027 |
| 5 | C1-O2-C3-C4 -1°; C5-C6-C7-C8 167°; C7-C8-C9-C10 -23°; C10-C11-C12-C13 152°; C11-C12-C13-C14 179° | 0.030 |

O=C1C[C@@H](c2ccccc2)CCN1Cl

| conformer | shape | ΔE (eV) |
| --- | --- | --- |
| 1 | C3-C4-C5-C6 -164° | 0.000 |
| 2 | C3-C4-C5-C6 64° | 0.016 |
| 3 | C3-C4-C5-C6 63° | 0.161 |

CC#C/C=C\OCC(C)(C)C

| conformer | shape | ΔE (eV) |
| --- | --- | --- |
| 1 | C4-C5-O6-C7 174°; C5-O6-C7-C8 176°; O6-C7-C8-C9 -61° | 0.000 |
| 2 | C4-C5-O6-C7 171°; C5-O6-C7-C8 172°; O6-C7-C8-C9 59° | 0.001 |
| 3 | C4-C5-O6-C7 169°; C5-O6-C7-C8 173°; O6-C7-C8-C9 -62° | 0.002 |
| 4 | C4-C5-O6-C7 0°; C5-O6-C7-C8 -179°; O6-C7-C8-C9 -61° | 0.006 |